Bonds broken and formed (calculated, gas phase, 298.15 K, bond dissociation enthalpies in kcal/mol, from a machine-learned potential, ±0.6 kcal/mol)

O=C(Nc1ccccc1)Nc1ccco1 + N (ammonia) -> NC(=O)Nc1ccco1 + Nc1ccccc1 (aniline)
Broken: C-N in O=C(Nc1ccccc1)Nc1ccco1 82.9, N-H in N (ammonia) 107.2
Formed: C-N in NC(=O)Nc1ccco1 98.1, N-H in Nc1ccccc1 (aniline) 90.9
ΔH = 190.1 - 189.0 = 1.1 kcal/mol